Calculated proton affinities (isolated molecules, 298.15 K, ±0.5 kcal/mol)

COC(=O)CC=NCC(C)(C)C:

ion formed: atom, proton affinity (kcal/mol)
COC(=O)CC=[NH+]CC(C)(C)C: N, 233.1

COC(=O)CC=NCC(C)C:

COC(=O)CC=[NH+]CC(C)C: N, 232.5

COC(=O)CC=NCC=O:

COC(=O)CC=[NH+]CC=O: N, 226.6

COC(=O)CC=NCCO:

COC(=O)CC=[NH+]CCO: N, 231.9
COC(=O)CC=NCC[OH2+]: O, 209.8

COC(=O)CC=NCCl:

COC(=O)CC=[NH+]CCl: N, 221.6

COC(=O)CC=NCF:

COC(=O)CC=[NH+]CF: N, 220.0

COC(=O)CC=NCN:

COC(=O)CC=[NH+]CN: N, 233.1
COC(=O)CC=NC[NH3+]: N, 225.6

COC(=O)CC=NCNC(C)=O:

COC(=O)CC=[NH+]CNC(C)=O: N, 232.7
COC(=O)CC=NCNC(C)=[OH+]: O, 225.0

COC(=O)CC=NCO:

COC(=O)CC=[NH+]CO: N, 228.1

COC(=O)CC=NCOC(C)=O:

COC(=O)CC=[NH+]COC(C)=O: N, 226.8

COC(=O)CC=NCS:

COC(=O)CC=[NH+]CS: N, 225.9
COC(=O)CC=NC[SH2+]: S, 195.8

COC(=O)CC=NCSC:

COC(=O)CC=[NH+]CSC: N, 229.4
COC(=O)CC=NC[SH+]C: S, 205.8